**Computed bond lengths and angles (gas phase, atoms numbered as in the SMILES, hydrogens last)**

O=C(Oc1ncn[nH]1)[C@]12OCC[C@H]3CCCC[C@]31CCO2

| bond | length (Å) |
| --- | --- |
| O1=C2 | 1.203 |
| C2-O3 | 1.355 |
| O3-C4 | 1.356 |
| C4:N5 | 1.308 |
| N5:C6 | 1.362 |
| C6:N7 | 1.318 |
| N7:N8 | 1.357 |
| C2-C9 | 1.559 |
| C9-O10 | 1.383 |
| O10-C11 | 1.436 |
| C11-C12 | 1.528 |
| C12-C13 | 1.543 |
| C13-C14 | 1.529 |
| C14-C15 | 1.527 |
| C15-C16 | 1.525 |
| C16-C17 | 1.528 |
| C17-C18 | 1.544 |
| C18-C19 | 1.531 |
| C19-C20 | 1.547 |
| C20-O21 | 1.449 |
| N8:C4 | 1.342 |
| C18-C9 | 1.530 |
| O21-C9 | 1.399 |
| C18-C13 | 1.531 |

| angle | value (degrees) |
| --- | --- |
| O1-C2-O3 | 123.8 |
| O1-C2-C9 | 127.2 |
| O3-C2-C9 | 108.9 |
| C2-O3-C4 | 120.8 |
| O3-C4-N5 | 121.5 |
| O3-C4-N8 | 126.9 |
| N5-C4-N8 | 111.6 |
| C4-N5-C6 | 101.7 |
| N5-C6-N7 | 115.6 |
| C6-N7-N8 | 102.0 |
| N7-N8-C4 | 109.1 |
| C2-C9-O10 | 109.2 |
| C2-C9-C18 | 115.0 |
| C2-C9-O21 | 103.7 |

O=C(Oc1ncn[nH]1)[C@]12OCC[C@@H]3CCCC[C@]31CCO2

| bond | length (Å) |
| --- | --- |
| O1=C2 | 1.203 |
| C2-O3 | 1.357 |
| O3-C4 | 1.356 |
| C4:N5 | 1.308 |
| N5:C6 | 1.362 |
| C6:N7 | 1.318 |
| N7:N8 | 1.357 |
| C2-C9 | 1.569 |
| C9-O10 | 1.381 |
| O10-C11 | 1.458 |
| C11-C12 | 1.551 |
| C12-C13 | 1.521 |
| C13-C14 | 1.517 |
| C14-C15 | 1.538 |
| C15-C16 | 1.540 |
| C16-C17 | 1.544 |
| C17-C18 | 1.544 |
| C18-C19 | 1.535 |
| C19-C20 | 1.559 |
| C20-O21 | 1.460 |
| N8:C4 | 1.342 |
| C18-C9 | 1.525 |
| O21-C9 | 1.404 |
| C18-C13 | 1.538 |

| angle | value (degrees) |
| --- | --- |
| O1-C2-O3 | 123.2 |
| O1-C2-C9 | 129.0 |
| O3-C2-C9 | 107.6 |
| C2-O3-C4 | 120.8 |
| O3-C4-N5 | 121.4 |
| O3-C4-N8 | 127.0 |
| N5-C4-N8 | 111.6 |
| C4-N5-C6 | 101.7 |
| N5-C6-N7 | 115.6 |
| C6-N7-N8 | 102.0 |
| N7-N8-C4 | 109.1 |
| C2-C9-O10 | 108.2 |
| C2-C9-C18 | 118.0 |
| C2-C9-O21 | 101.0 |

O=C(Oc1ncnc(C(F)F)c1S)c1ccn[nH]1

| bond | length (Å) |
| --- | --- |
| O1=C2 | 1.200 |
| C2-O3 | 1.367 |
| O3-C4 | 1.379 |
| C4:N5 | 1.310 |
| N5:C6 | 1.334 |
| C6:N7 | 1.327 |
| N7:C8 | 1.335 |
| C8-C9 | 1.505 |
| C9-F10 | 1.360 |
| C9-F11 | 1.358 |
| C8:C12 | 1.396 |
| C12-S13 | 1.751 |
| C2-C14 | 1.457 |
| C14:C15 | 1.381 |
| C15:C16 | 1.403 |
| C16:N17 | 1.336 |
| N17:N18 | 1.331 |
| C12:C4 | 1.397 |
| N18:C14 | 1.353 |

| angle | value (degrees) |
| --- | --- |
| O1-C2-O3 | 123.7 |
| O1-C2-C14 | 125.1 |
| O3-C2-C14 | 111.2 |
| C2-O3-C4 | 114.9 |
| O3-C4-N5 | 117.1 |
| O3-C4-C12 | 117.9 |
| N5-C4-C12 | 124.9 |
| C4-N5-C6 | 115.7 |
| N5-C6-N7 | 125.9 |
| C6-N7-C8 | 117.1 |
| N7-C8-C9 | 113.9 |
| N7-C8-C12 | 122.5 |
| C9-C8-C12 | 123.6 |
| C8-C9-F10 | 110.5 |

O=C(Oc1ncncn1)c1ccc(S)cc1

| bond | length (Å) |
| --- | --- |
| O1=C2 | 1.198 |
| C2-O3 | 1.376 |
| O3-C4 | 1.365 |
| C4:N5 | 1.323 |
| N5:C6 | 1.330 |
| C6:N7 | 1.332 |
| N7:C8 | 1.330 |
| C8:N9 | 1.333 |
| C2-C10 | 1.475 |
| C10:C11 | 1.395 |
| C11:C12 | 1.384 |
| C12:C13 | 1.398 |
| C13-S14 | 1.757 |
| C13:C15 | 1.395 |
| C15:C16 | 1.387 |
| N9:C4 | 1.321 |
| C16:C10 | 1.394 |

| angle | value (degrees) |
| --- | --- |
| O1-C2-O3 | 122.3 |
| O1-C2-C10 | 126.1 |
| O3-C2-C10 | 111.6 |
| C2-O3-C4 | 115.6 |
| O3-C4-N5 | 116.8 |
| O3-C4-N9 | 115.8 |
| N5-C4-N9 | 127.3 |
| C4-N5-C6 | 113.4 |
| N5-C6-N7 | 126.0 |
| C6-N7-C8 | 113.9 |
| N7-C8-N9 | 126.0 |
| C8-N9-C4 | 113.3 |
| C2-C10-C11 | 117.8 |
| C2-C10-C16 | 122.4 |

O=C(Oc1ncncn1)c1ccccc1

| bond | length (Å) |
| --- | --- |
| O1=C2 | 1.197 |
| C2-O3 | 1.376 |
| O3-C4 | 1.363 |
| C4:N5 | 1.321 |
| N5:C6 | 1.333 |
| C6:N7 | 1.330 |
| N7:C8 | 1.332 |
| C8:N9 | 1.330 |
| C2-C10 | 1.479 |
| C10:C11 | 1.394 |
| C11:C12 | 1.389 |
| C12:C13 | 1.391 |
| C13:C14 | 1.392 |
| C14:C15 | 1.387 |
| N9:C4 | 1.323 |
| C15:C10 | 1.395 |

| angle | value (degrees) |
| --- | --- |
| O1-C2-O3 | 122.4 |
| O1-C2-C10 | 126.0 |
| O3-C2-C10 | 111.5 |
| C2-O3-C4 | 116.1 |
| O3-C4-N5 | 115.6 |
| O3-C4-N9 | 117.1 |
| N5-C4-N9 | 127.3 |
| C4-N5-C6 | 113.4 |
| N5-C6-N7 | 126.0 |
| C6-N7-C8 | 113.9 |
| N7-C8-N9 | 126.0 |
| C8-N9-C4 | 113.4 |
| C2-C10-C11 | 122.1 |
| C2-C10-C15 | 117.5 |

O=C(Oc1ncnn1[C@H](O)C1CCCCC1)c1ccccc1

| bond | length (Å) |
| --- | --- |
| O1=C2 | 1.198 |
| C2-O3 | 1.378 |
| O3-C4 | 1.356 |
| C4:N5 | 1.308 |
| N5:C6 | 1.362 |
| C6:N7 | 1.320 |
| N7:N8 | 1.358 |
| N8-C9 | 1.461 |
| C9-O10 | 1.400 |
| C9-C11 | 1.520 |
| C11-C12 | 1.528 |
| C12-C13 | 1.525 |
| C13-C14 | 1.524 |
| C14-C15 | 1.524 |
| C15-C16 | 1.525 |
| C2-C17 | 1.477 |
| C17:C18 | 1.394 |
| C18:C19 | 1.387 |
| C19:C20 | 1.392 |
| C20:C21 | 1.391 |
| C21:C22 | 1.389 |
| N8:C4 | 1.343 |
| C16-C11 | 1.527 |
| C22:C17 | 1.394 |

| angle | value (degrees) |
| --- | --- |
| O1-C2-O3 | 122.4 |
| O1-C2-C17 | 126.2 |
| O3-C2-C17 | 111.4 |
| C2-O3-C4 | 115.3 |
| O3-C4-N5 | 125.8 |
| O3-C4-N8 | 122.1 |
| N5-C4-N8 | 112.1 |
| C4-N5-C6 | 101.5 |
| N5-C6-N7 | 115.4 |
| C6-N7-N8 | 102.4 |
| N7-N8-C9 | 121.0 |
| N7-N8-C4 | 108.5 |
| C9-N8-C4 | 130.4 |
| N8-C9-O10 | 110.3 |